Heats of reaction (calculated, gas phase, 298.15 K, from a machine-learned potential, ±0.03 eV):

reaction: type | heat of reaction (eV) | Gibbs energy of reaction (eV)
OB(O)BCOc1ccccc1 + O[N+](=O)[O-] ⇌ O=[N+]([O-])c1cccc(OCBB(O)O)c1 + O: nitration of the aromatic ring with nitric acid | -1.272 | -1.232
OB(O)BCOc1ccccc1 + ClCl ⇌ OB(O)BCOc1ccc(Cl)cc1 + Cl: chlorination of the aromatic ring | -1.217 | -1.223
OB(O)BCOc1ccccc1 + O[N+](=O)[O-] ⇌ O=[N+]([O-])c1ccc(OCBB(O)O)cc1 + O: nitration of the aromatic ring with nitric acid | -1.390 | -1.321
OB(O)BCOc1ccccc1 + ClCl ⇌ OB(O)BCOc1ccccc1Cl + Cl: chlorination of the aromatic ring | -1.240 | -1.216